## Conformers (computed, isolated molecules, atoms numbered as in the SMILES, hydrogens last, machine-learned potential, ±0.4 kJ/mol)

### CC(=O)N/C=C\OP(=O)(O)O

conformer: shape, energy above the lowest (kJ/mol)
- 1: C1-C2-N4-C5 172°; C2-N4-C5-C6 175°; C5-C6-O7-P8 68°; C6-O7-P8-O9 -66°; O7-P8-O10-H18 108°; hydrogen bond N4-H···O9 1.96 Å, 0.00
- 2: C1-C2-N4-C5 179°; C2-N4-C5-C6 52°; C5-C6-O7-P8 -137°; C6-O7-P8-O9 -47°; O7-P8-O10-H18 -83°; hydrogen bond O11-H···O3 1.69 Å, 6.95
- 3: C1-C2-N4-C5 178°; C2-N4-C5-C6 -180°; C5-C6-O7-P8 -147°; C6-O7-P8-O9 -44°; O7-P8-O10-H18 -150°, 8.88
- 4: C1-C2-N4-C5 -178°; C2-N4-C5-C6 -180°; C5-C6-O7-P8 -151°; C6-O7-P8-O9 -42°; O7-P8-O10-H18 95°, 8.92
- 5: C1-C2-N4-C5 -180°; C2-N4-C5-C6 -178°; C5-C6-O7-P8 -174°; C6-O7-P8-O9 55°; O7-P8-O10-H18 148°, 17.65

### CC(=O)O/C=C/OP(=O)(O)O

- 1: C1-C2-O4-C5 -179°; C2-O4-C5-C6 -179°; C5-C6-O7-P8 144°; C6-O7-P8-O9 42°; O7-P8-O10-H17 150°, 0.00
- 2: C1-C2-O4-C5 178°; C2-O4-C5-C6 175°; C5-C6-O7-P8 -153°; C6-O7-P8-O9 -40°; O7-P8-O10-H17 91°, 0.16
- 3: C1-C2-O4-C5 177°; C2-O4-C5-C6 159°; C5-C6-O7-P8 30°; C6-O7-P8-O9 -59°; O7-P8-O10-H17 107°, 3.90
- 4: C1-C2-O4-C5 175°; C2-O4-C5-C6 140°; C5-C6-O7-P8 33°; C6-O7-P8-O9 -66°; O7-P8-O10-H17 136°, 4.52
- 5: C1-C2-O4-C5 -179°; C2-O4-C5-C6 -179°; C5-C6-O7-P8 -166°; C6-O7-P8-O9 178°; O7-P8-O10-H17 -164°, 5.98

### CC(C)(C)/C=C\OP(=O)(O)O

- 1: C1-C2-C5-C6 -179°; C5-C6-O7-P8 -152°; C6-O7-P8-O9 -40°; O7-P8-O10-H23 -156°; O7-P8-O11-H24 97°, 0.00
- 2: C1-C2-C5-C6 -123°; C5-C6-O7-P8 139°; C6-O7-P8-O9 45°; O7-P8-O10-H23 -100°; O7-P8-O11-H24 153°, 2.49
- 3: C1-C2-C5-C6 178°; C5-C6-O7-P8 -159°; C6-O7-P8-O9 -40°; O7-P8-O10-H23 47°; O7-P8-O11-H24 93°, 5.40

### CC(C)/C=C\OP(=O)(O)O

- 1: C1-C2-C4-C5 119°; C4-C5-O6-P7 153°; C5-O6-P7-O8 42°; O6-P7-O9-H20 154°; O6-P7-O10-H21 -97°, 0.00
- 2: C1-C2-C4-C5 -106°; C4-C5-O6-P7 146°; C5-O6-P7-O8 43°; O6-P7-O9-H20 -96°; O6-P7-O10-H21 152°, 0.24
- 3: C1-C2-C4-C5 -118°; C4-C5-O6-P7 -164°; C5-O6-P7-O8 -33°; O6-P7-O9-H20 85°; O6-P7-O10-H21 51°, 5.21
- 4: C1-C2-C4-C5 122°; C4-C5-O6-P7 125°; C5-O6-P7-O8 -59°; O6-P7-O9-H20 59°; O6-P7-O10-H21 129°, 10.13

### C/C=C/OP(=O)(O)O

- 1: C2-C3-O4-P5 155°; C3-O4-P5-O6 41°; O4-P5-O7-H14 -92°; O4-P5-O8-H15 154°, 0.00
- 2: C2-C3-O4-P5 49°; C3-O4-P5-O6 -62°; O4-P5-O7-H14 117°; O4-P5-O8-H15 -148°, 2.56
- 3: C2-C3-O4-P5 174°; C3-O4-P5-O6 -178°; O4-P5-O7-H14 164°; O4-P5-O8-H15 -100°, 5.16
- 4: C2-C3-O4-P5 -180°; C3-O4-P5-O6 180°; O4-P5-O7-H14 -95°; O4-P5-O8-H15 98°, 5.91

### C/C=C\OP(=O)(O)O

- 1: C2-C3-O4-P5 -160°; C3-O4-P5-O6 -175°; O4-P5-O7-H14 -99°; O4-P5-O8-H15 162°, 0.00
- 2: C2-C3-O4-P5 176°; C3-O4-P5-O6 -178°; O4-P5-O7-H14 -100°; O4-P5-O8-H15 168°, 0.08
- 3: C2-C3-O4-P5 180°; C3-O4-P5-O6 -180°; O4-P5-O7-H14 -99°; O4-P5-O8-H15 99°, 0.92
- 4: C2-C3-O4-P5 -90°; C3-O4-P5-O6 63°; O4-P5-O7-H14 143°; O4-P5-O8-H15 46°, 1.72
- 5: C2-C3-O4-P5 145°; C3-O4-P5-O6 -63°; O4-P5-O7-H14 -48°; O4-P5-O8-H15 -148°, 2.39